Reaction energies (computed, gas phase, 298.15 K, machine-learned potential, ±0.7 kcal/mol)

| reaction | type | reaction enthalpy (kcal/mol) | Gibbs energy of reaction (kcal/mol) | log10 K |
| --- | --- | --- | --- | --- |
| CC(=O)Nc1cnc(N(C)C)cn1 + O[N+](=O)[O-] = CC(=O)Nc1ncc(N(C)C)nc1[N+](=O)[O-] + O | nitration of the aromatic ring with nitric acid | -23.8 | -21.7 | 15.9 |
| CC(=O)Nc1cnc(N(C)C)cn1 + O[N+](=O)[O-] = CC(=O)Nc1cnc(N(C)C)c([N+](=O)[O-])n1 + O | nitration of the aromatic ring with nitric acid | -24.1 | -22.3 | 16.4 |
| CC(=O)Nc1cnc(N(C)C)cn1 + O = CC(=O)O + CN(C)c1cnc(N)cn1 | hydrolysis of the C(=O)-N bond | 2.4 | 1.1 | -0.8 |
| CC(=O)Nc1cnc(N(C)C)cn1 + ClCl = CC(=O)Nc1cnc(N(C)CCl)cn1 + Cl | chlorination of a saturated carbon | -32.9 | -31.7 | 23.2 |
| CC(=O)Nc1cnc(N(C)C)cn1 + ClCl = CC(=O)Nc1ncc(N(C)C)nc1Cl + Cl | chlorination of the aromatic ring | -27.6 | -26.5 | 19.4 |
| CC(=O)Nc1cnc(N(C)C)cn1 + C = CC + CN(C)c1cnc(NC=O)cn1 | exchange of groups with methane | 8.7 | 8.6 | -6.3 |
| CC(=O)Nc1cnc(N(C)C)cn1 + ClCl = CC(=O)Nc1cnc(N(C)C)c(Cl)n1 + Cl | chlorination of the aromatic ring | -27.5 | -26.3 | 19.3 |
| CC(=O)Nc1cnc(N(C)C)cn1 + ClCl = CN(C)c1cnc(NC(=O)CCl)cn1 + Cl | chlorination of a saturated carbon | -26.5 | -25.3 | 18.6 |
| CC(=O)C1CCCC(N(C)C)O1 + NO = CC(=NO)C1CCCC(N(C)C)O1 + O | oxime formation | -10.8 | -8.8 | 6.5 |
| CC(=O)C1CCCC(N(C)C)O1 + ClCl = CC(=O)C1CCCC(N(C)CCl)O1 + Cl | chlorination of a saturated carbon | -32.5 | -31.6 | 23.2 |
| CC(=O)C1CCCC(N(C)C)O1 + C = CC1CCCC(N(C)C)O1 + CC=O | exchange of groups with methane | 7.5 | 5.5 | -4.0 |
| CC(=O)C1CCCC(N(C)C)O1 + ClCl = CC(=O)C1OC(N(C)C)CCC1Cl + Cl | chlorination of a saturated carbon | -30.8 | -30.0 | 22.0 |
| CC(=O)C1CCCC(N(C)C)O1 + [H][H] = CC(O)C1CCCC(N(C)C)O1 | hydrogenation of the C=O bond | -16.1 | -7.0 | 5.1 |
| CC(=O)C1CCCC(N(C)C)O1 + CO = COC(C)(O)C1CCCC(N(C)C)O1 | addition of methanol to the carbonyl group | -10.2 | 3.5 | -2.5 |
| CC(=O)C1CCCC(N(C)C)O1 + CN = CN=C(C)C1CCCC(N(C)C)O1 + O | imine formation with methylamine | 2.5 | 3.6 | -2.7 |
| CC(=O)C1CCCC(N(C)C)O1 + C#N = CN(C)C1CCCC(C(C)(O)C#N)O1 | addition of hydrogen cyanide to the carbonyl group | -14.0 | -2.1 | 1.6 |
| Sc1ccc(Cc2ccccc2)nc1 + O[N+](=O)[O-] = O=[N+]([O-])c1nc(Cc2ccccc2)ccc1S + O | nitration of the aromatic ring with nitric acid | -27.2 | -25.1 | 18.4 |
| Sc1ccc(Cc2ccccc2)nc1 + ClCl = Sc1cnc(Cc2ccccc2)c(Cl)c1 + Cl | chlorination of the aromatic ring | -28.8 | -27.9 | 20.5 |
| Sc1ccc(Cc2ccccc2)nc1 + ClCl = Sc1ccc(Cc2ccccc2Cl)nc1 + Cl | chlorination of the aromatic ring | -30.1 | -29.2 | 21.4 |
| Sc1ccc(Cc2ccccc2)nc1 + ClCl = Sc1ccc(C(Cl)c2ccccc2)nc1 + Cl | chlorination of a saturated carbon | -27.8 | -27.0 | 19.8 |
| Sc1ccc(Cc2ccccc2)nc1 + O[N+](=O)[O-] = O=[N+]([O-])c1cc(Cc2ccccc2)ncc1S + O | nitration of the aromatic ring with nitric acid | -26.2 | -24.0 | 17.6 |
| CC(C)c1cocc1S + ClCl = CC(C)(Cl)c1cocc1S + Cl | chlorination of a saturated carbon | -32.6 | -31.3 | 22.9 |
| CC(C)c1cocc1S + C = CCC + Cc1cocc1S | exchange of groups with methane | 4.4 | 1.6 | -1.2 |
| CC(C)c1cocc1S + ClCl = CC(C)c1coc(Cl)c1S + Cl | chlorination of the aromatic ring | -26.9 | -26.8 | 19.6 |
| CC(C)c1cocc1S + ClCl = CC(C)c1c(S)coc1Cl + Cl | chlorination of the aromatic ring | -26.2 | -26.2 | 19.2 |
| CC(C)c1cocc1S + ClCl = CC(CCl)c1cocc1S + Cl | chlorination of a saturated carbon | -29.4 | -28.7 | 21.0 |
| CC(C)c1cocc1S + O[N+](=O)[O-] = CC(C)c1coc([N+](=O)[O-])c1S + O | nitration of the aromatic ring with nitric acid | -27.6 | -25.8 | 18.9 |
| CC(C)c1cocc1S + O[N+](=O)[O-] = CC(C)c1c(S)coc1[N+](=O)[O-] + O | nitration of the aromatic ring with nitric acid | -24.0 | -23.1 | 16.9 |
| CC(C)(C)C(C)(C)CC(=O)O + CN = CNC(=O)CC(C)(C)C(C)(C)C + O | condensation of the acid with methylamine | -5.7 | -5.4 | 4.0 |
| CC(C)(C)C(C)(C)CC(=O)O + CO = COC(=O)CC(C)(C)C(C)(C)C + O | esterification with methanol | -5.1 | -3.8 | 2.8 |
| CC(C)(C)C(C)(C)CC(=O)O + C = CC(=O)O + CC(C)(C)C(C)(C)C | exchange of groups with methane | 1.1 | -0.7 | 0.5 |
| CC(C)(C)C(C)(C)CC(=O)O + ClCl = CC(C)(CCl)C(C)(C)CC(=O)O + Cl | chlorination of a saturated carbon | -26.6 | -25.6 | 18.8 |
| CC(C)(C)C(C)(C)CC(=O)O + ClCl = CC(C)(C)C(C)(C)C(Cl)C(=O)O + Cl | chlorination of a saturated carbon | -23.2 | -22.1 | 16.2 |
| CC(C)(C)C(C)(C)CC(=O)O = CC(C)(C)C(C)(C)C + O=C=O | loss of carbon dioxide | -8.0 | -17.8 | 13.1 |
| CC(C)(C)C(C)(C)CC(=O)O + C = CC(C)(C)C + CC(C)CC(=O)O | exchange of groups with methane | -2.3 | -4.7 | 3.4 |
| CC(C)CCCCC(N)=O + C = CCC(N)=O + CCCC(C)C | exchange of groups with methane | 3.3 | -0.3 | 0.2 |
| CC(C)CCCCC(N)=O + ClCl = CC(C)CC(Cl)CCC(N)=O + Cl | chlorination of a saturated carbon | -33.6 | -33.1 | 24.2 |
| CC(C)CCCCC(N)=O + O = CC(C)CCCCC(=O)O + N | hydrolysis of the C(=O)-N bond | 0.6 | 0.5 | -0.4 |
| CC(C)CCCCC(N)=O + C = CC(C)C + CCCCC(N)=O | exchange of groups with methane | 2.4 | 0.2 | -0.2 |
| CC(C)CCCCC(N)=O + ClCl = CC(C)(Cl)CCCCC(N)=O + Cl | chlorination of a saturated carbon | -33.7 | -32.2 | 23.6 |
| CC(C)CC(CC=O)c1ccc(F)cc1 + OO = CC(C)CC(CC(=O)O)c1ccc(F)cc1 + O | oxidation of the C(=O)-H group with hydrogen peroxide | -89.6 | -87.9 | 64.4 |
| CC(C)CC(CC=O)c1ccc(F)cc1 + O[N+](=O)[O-] = CC(C)CC(CC=O)c1ccc(F)cc1[N+](=O)[O-] + O | nitration of the aromatic ring with nitric acid | -27.1 | -24.7 | 18.1 |
| CC(C)CC(CC=O)c1ccc(F)cc1 + O = CC(C)CC(CC(O)O)c1ccc(F)cc1 | hydration of the carbonyl group | -7.0 | 5.0 | -3.7 |
| CC(C)CC(CC=O)c1ccc(F)cc1 + CN = CN=CCC(CC(C)C)c1ccc(F)cc1 + O | imine formation with methylamine | -1.8 | -0.5 | 0.4 |
| CC(C)CC(CC=O)c1ccc(F)cc1 + CO = COC(O)CC(CC(C)C)c1ccc(F)cc1 | addition of methanol to the carbonyl group | -11.6 | 2.2 | -1.6 |
| CC(C)CC(CC=O)c1ccc(F)cc1 + NO = CC(C)CC(CC=NO)c1ccc(F)cc1 + O | oxime formation | -13.8 | -12.0 | 8.8 |
| CC(C)CC(CC=O)c1ccc(F)cc1 + ClCl = CC(C)CC(CC=O)c1ccc(F)c(Cl)c1 + Cl | chlorination of the aromatic ring | -27.6 | -26.5 | 19.4 |
| CC(C)CC(CC=O)c1ccc(F)cc1 + C#N = CC(C)CC(CC(O)C#N)c1ccc(F)cc1 | addition of hydrogen cyanide to the carbonyl group | -13.6 | -2.0 | 1.4 |
| C#CCCOC(=O)Cc1cccs1 + C = C#CCCOC=O + CCc1cccs1 | exchange of groups with methane | 8.3 | 5.6 | -4.1 |
| C#CCCOC(=O)Cc1cccs1 + ClCl = C#CCCOC(=O)Cc1ccc(Cl)s1 + Cl | chlorination of the aromatic ring | -25.4 | -24.8 | 18.2 |
| C#CCCOC(=O)Cc1cccs1 + ClCl = C#CCCOC(=O)Cc1cc(Cl)cs1 + Cl | chlorination of the aromatic ring | -27.6 | -26.5 | 19.4 |
| C#CCCOC(=O)Cc1cccs1 + [H][H] = C=CCCOC(=O)Cc1cccs1 | hydrogenation of the C#C bond to C=C | -41.4 | -32.0 | 23.4 |
| C#CCCOC(=O)Cc1cccs1 + O[N+](=O)[O-] = C#CCCOC(=O)Cc1ccc([N+](=O)[O-])s1 + O | nitration of the aromatic ring with nitric acid | -27.1 | -25.0 | 18.3 |
| C#CCCOC(=O)Cc1cccs1 + C = C#CC + CCOC(=O)Cc1cccs1 | exchange of groups with methane | 1.5 | 0.0 | -0.0 |
| C#CCCOC(=O)Cc1cccs1 + ClCl = C#CCC(Cl)OC(=O)Cc1cccs1 + Cl | chlorination of a saturated carbon | -29.9 | -28.9 | 21.2 |
| C#CCCOC(=O)Cc1cccs1 + O = C#CCCO + O=C(O)Cc1cccs1 | hydrolysis of the C(=O)-O bond | 3.8 | 1.8 | -1.4 |
| CSN1CC(C2CC2)CC1=O + ClCl = CSN1CC(C2CC2)C(Cl)C1=O + Cl | chlorination of a saturated carbon | -27.6 | -27.0 | 19.8 |
| CSN1CC(C2CC2)CC1=O + [H][H] = CCCC1CC(=O)N(SC)C1 | opening of the three-membered ring with hydrogen | -36.0 | -28.2 | 20.7 |
| CSN1CC(C2CC2)CC1=O + ClCl = CSN1CC(Cl)(C2CC2)CC1=O + Cl | chlorination of a saturated carbon | -30.8 | -29.8 | 21.8 |
| CSN1CC(C2CC2)CC1=O + [H][H] = CSN1CC(C(C)C)CC1=O | opening of the three-membered ring with hydrogen | -37.8 | -29.6 | 21.7 |
| CC(C)C1CCCNC1 + C = CC + CCC1CCCNC1 | exchange of groups with methane | 3.1 | 2.0 | -1.5 |
| CC(C)C1CCCNC1 + ClCl = CC(C)C1CNCC(Cl)C1 + Cl | chlorination of a saturated carbon | -31.8 | -31.1 | 22.8 |
| CC(C)C1CCCNC1 + ClCl = CC(C)C1CNCCC1Cl + Cl | chlorination of a saturated carbon | -30.5 | -29.5 | 21.6 |
| C=COC(C=CSC)CCl + O = C=COC(C=CSC)CO + Cl | exchange of chlorine for hydroxyl | 5.4 | 5.3 | -3.8 |
| C=COC(C=CSC)CCl + C=CC=C = CSC=CC(CCl)OC1CC=CCC1 | Diels-Alder reaction with 1,3-butadiene | -38.0 | -23.3 | 17.1 |
| C=COC(C=CSC)CCl + [H][H] = CCOC(C=CSC)CCl | hydrogenation of the C=C bond | -26.4 | -19.0 | 13.9 |
| C=COC(C=CSC)CCl + OO = C=COC(C=CS(C)=O)CCl + O | oxidation of the sulfur atom with hydrogen peroxide | -50.2 | -48.5 | 35.6 |
| C=COC(C=CSC)CCl + ClCl = C=COC(C=CSC)C(Cl)Cl + Cl | chlorination of a saturated carbon | -25.5 | -24.8 | 18.1 |
| C=COC(C=CSC)CCl + Cl = CSC=CC(CCl)OCCCl | addition of hydrogen chloride to the C=C bond | -10.4 | -0.6 | 0.4 |
| C=COC(C=CSC)CCl = C=COC(=C)C=CSC + Cl | loss of hydrogen chloride | 8.8 | -2.4 | 1.8 |